Calculated dissociation curves (isolated molecules, molecules kept rigid in the shapes that they have in contact, zero with the same shapes far apart, machine-learned potential, ±0.4 kJ/mol)

**CSSCO and hydrogen cyanide (C#N), H···N**

distance (Å): interaction energy (kJ/mol)
1.65: -9
1.85: -20
2.05: -23
2.25: -22
2.45: -19
2.75: -15
3.05: -11
3.55: -7
4.05: -5
5.05: -3
6.05: -1
8.05: -1

**[SiH3]c1ccn[nH]1 and hydrogen chloride (Cl), N···Cl**

2.67: -13
2.87: -32
3.07: -36
3.27: -34
3.47: -29
3.77: -22
4.07: -16
4.57: -9
5.07: -5
6.07: -2
7.07: -1
9.07: 0

**C[C@@H](Cl)C1CC1 and formaldehyde (C=O), Cl···C**

3.30: -8
3.50: -15
3.70: -17
3.90: -16
4.10: -14
4.40: -11
4.70: -9
5.20: -5
5.70: -4
6.70: -2
7.70: -1
9.70: 0